Geometry, calculated (gas phase, Å, at the energy minimum)

OCC[C@@H]1CC[C@@H]2[C@H](C[C@@H](/C=N\O)C1)C[C@H]2O, C13H23NO3

Rotational constants (GHz): 0.604, 0.300, 0.223

40
OCC[C@@H]1CC[C@@H]2[C@H](C[C@@H](/C=N\O)C1)C[C@H]2O C13H23NO3
O 0.4093 -3.7780 -1.3099
C -0.8116 -3.2844 -1.8459
C -0.7522 -1.7968 -2.1458
C -0.4430 -0.9160 -0.9315
C -1.6334 -0.8599 0.0286
C -1.2988 -0.3911 1.4450
C -1.1200 1.0970 1.6971
C 0.1015 1.9329 1.1797
C 1.3190 1.1449 0.7201
C 1.3438 0.9590 -0.8003
C 2.4491 0.0215 -1.1928
N 3.0323 -0.0558 -2.3261
O 2.5128 0.8891 -3.2314
C 0.0079 0.4831 -1.3907
C 0.2000 2.5710 2.5880
C -0.6891 1.4592 3.1355
O -1.6690 1.9015 4.0497
H 1.1053 -3.6002 -1.9463
H -1.0813 -3.8330 -2.7527
H -1.5659 -3.5094 -1.0942
H 0.0224 -1.6362 -2.9029
H -1.6978 -1.4846 -2.6012
H 0.3819 -1.4015 -0.4009
H -2.0626 -1.8604 0.1125
H -2.4137 -0.2248 -0.4039
H -2.1076 -0.7116 2.1104
H -0.4097 -0.9301 1.7865
H -2.0430 1.6329 1.4646
H -0.1614 2.6544 0.4060
H 2.2294 1.6734 1.0143
H 1.3577 0.1723 1.2192
H 1.5613 1.9280 -1.2563
H 2.8245 -0.6997 -0.4749
H 3.0633 0.7471 -4.0041
H 0.1152 0.4980 -2.4757
H -0.7615 1.2197 -1.1511
H 1.1911 2.6832 3.0243
H -0.3277 3.5222 2.6344
H -0.0970 0.6467 3.5692
H -2.0817 1.1363 4.4537

OCC[C@@H]1CC[C@@H]2[C@H](C[C@H](/C=N/O)C1)C[C@H]2O, C13H23NO3

Rotational constants (GHz): 0.495, 0.327, 0.221

40
OCC[C@@H]1CC[C@@H]2[C@H](C[C@H](/C=N/O)C1)C[C@H]2O C13H23NO3
O -2.3745 0.9715 -3.2360
C -3.2114 0.4549 -2.2042
C -2.5619 -0.7985 -1.6588
C -1.1638 -0.5748 -1.0756
C -0.5069 -1.9269 -0.7848
C 1.0106 -1.8962 -0.6113
C 1.5780 -1.4118 0.7122
C 1.5276 0.0802 1.1883
C 1.2185 1.1171 0.1181
C -0.2689 1.5226 0.1192
C -0.4951 2.4811 1.2490
N -1.3145 2.2258 2.1883
O -1.3306 3.2769 3.1241
C -1.2269 0.3358 0.1630
C 3.0162 -0.0486 1.6003
C 3.1083 -1.3328 0.7617
O 3.7185 -2.4758 1.3224
H -2.7992 1.7449 -3.6087
H -4.1998 0.2098 -2.6018
H -3.3425 1.2019 -1.4162
H -3.2161 -1.2229 -0.8910
H -2.5020 -1.5265 -2.4707
H -0.5755 -0.0804 -1.8544
H -0.9773 -2.3763 0.0963
H -0.7254 -2.5934 -1.6230
H 1.4404 -1.3100 -1.4295
H 1.3955 -2.9114 -0.7440
H 1.2401 -2.0587 1.5249
H 0.8663 0.2437 2.0389
H 1.8212 2.0133 0.2902
H 1.4966 0.7502 -0.8712
H -0.4592 2.0805 -0.8052
H 0.0737 3.4104 1.2689
H -1.9678 2.9665 3.7705
H -1.0412 -0.2485 1.0659
H -2.2353 0.7317 0.2877
H 3.6801 0.7737 1.3352
H 3.1213 -0.2774 2.6596
H 3.5134 -1.1313 -0.2355
H 4.6697 -2.3905 1.2368

C#CCCC(N)(O)O, C5H9NO2

Rotational constants (GHz): 3.638, 1.351, 1.232

17
C#CCCC(N)(O)O C5H9NO2
C 0.2407 -0.6742 2.8216
C 0.7630 -0.1883 1.8490
C 1.4067 0.3953 0.6711
C 0.9322 -0.1798 -0.6631
C -0.4996 0.1796 -1.0410
N -1.5677 -0.3793 -0.2408
O -0.6639 -0.2968 -2.3481
O -0.6023 1.5746 -0.9626
H -0.2063 -1.0993 3.6856
H 2.4807 0.2291 0.7576
H 1.2461 1.4726 0.6728
H 1.5699 0.2134 -1.4538
H 1.0235 -1.2650 -0.6718
H -1.4382 -0.1348 0.7331
H -1.5400 -1.3891 -0.2996
H -1.6033 -0.2397 -2.5478
H -1.5414 1.7819 -0.9622

Oc1cc(SCc2ncn[nH]2)cc2c(C(F)F)cccc12, C14H11F2N3OS

Rotational constants (GHz): 0.390, 0.227, 0.178

32
Oc1cc(SCc2ncn[nH]2)cc2c(C(F)F)cccc12 C14H11F2N3OS
O -1.4605 3.7575 0.4947
C -1.2333 2.4533 0.1849
C -1.1184 2.0069 -1.1037
C -0.8910 0.6333 -1.3612
S -0.8078 0.1871 -3.0599
C 0.1320 -1.3638 -3.0314
C 1.5678 -1.1833 -2.6951
N 2.5231 -0.9205 -3.5701
C 3.6295 -0.8284 -2.7881
N 3.4241 -1.0191 -1.4977
N 2.0929 -1.2462 -1.4583
C -0.7739 -0.2567 -0.3225
C -0.8431 0.1968 1.0179
C -0.6631 -0.6742 2.1319
C -0.3410 -2.1194 1.9460
F 0.8113 -2.2799 1.2121
F -1.3116 -2.7755 1.2541
C -0.7530 -0.1979 3.4164
C -1.0237 1.1611 3.6692
C -1.1835 2.0287 2.6199
C -1.0917 1.5654 1.2874
H -1.5265 4.2651 -0.3177
H -1.1887 2.7007 -1.9327
H -0.3575 -2.0921 -2.3889
H 0.0691 -1.7230 -4.0561
H 4.6108 -0.6221 -3.1770
H 1.6374 -1.4218 -0.5781
H -0.6542 -1.3098 -0.5131
H -0.1934 -2.6363 2.8915
H -0.6079 -0.8776 4.2462
H -1.0955 1.5153 4.6868
H -1.3786 3.0763 2.7927

CC(=O)OCC(=O)N(C)CS(C)(=O)=O, C7H13NO5S

Rotational constants (GHz): 1.167, 0.373, 0.332

27
CC(=O)OCC(=O)N(C)CS(C)(=O)=O C7H13NO5S
C -0.7676 -3.8520 0.9646
C -0.9956 -2.4049 0.6714
O -1.1058 -1.9107 -0.4218
O -1.0609 -1.6803 1.8099
C -1.1336 -0.2848 1.5896
C 0.1840 0.2163 1.0070
O 1.1767 -0.4868 0.9944
N 0.1687 1.4865 0.5118
C -1.0376 2.3037 0.4522
C 1.3544 1.9510 -0.1512
S 1.2964 1.7176 -1.9335
C 1.2567 -0.0305 -2.1506
O 2.5326 2.2281 -2.4497
O 0.0462 2.2589 -2.3902
H 0.2468 -3.9685 1.3422
H -0.8913 -4.4289 0.0556
H -1.4532 -4.1949 1.7352
H -1.9595 -0.0494 0.9213
H -1.3111 0.1649 2.5643
H -1.5951 2.2215 1.3820
H -1.6700 2.0340 -0.3917
H -0.7393 3.3406 0.3280
H 2.2264 1.4244 0.2261
H 1.4772 3.0272 -0.0328
H 0.3491 -0.4403 -1.7149
H 1.2652 -0.1796 -3.2283
H 2.1403 -0.4629 -1.6910

Nc1cc(Cl)c(O)c(C(=O)O)c1, C7H6ClNO3

Rotational constants (GHz): 1.049, 0.695, 0.418

18
Nc1cc(Cl)c(O)c(C(=O)O)c1 C7H6ClNO3
N 1.5240 -0.9680 2.3616
C 0.8311 -0.2645 1.3678
C 0.5389 1.0932 1.5442
C -0.1989 1.7889 0.6069
Cl -0.5315 3.4601 0.8555
C -0.6879 1.1654 -0.5485
O -1.3996 1.8923 -1.4201
C -0.3951 -0.1965 -0.7196
C -0.8969 -0.8712 -1.9210
O -1.5626 -0.3335 -2.7890
O -0.5649 -2.1671 -2.0067
C 0.3579 -0.8981 0.2319
H 2.0047 -1.7829 2.0172
H 2.1485 -0.3934 2.9033
H 0.8859 1.6161 2.4250
H -1.6545 1.2940 -2.1475
H -0.9567 -2.4881 -2.8288
H 0.5575 -1.9469 0.0679